# Bond lengths and angles of CC(=O)OC=N (calculated, gas phase, atoms numbered as in the SMILES, hydrogens last)

{"bond": "C1-C2", "length_angstrom": 1.495}
{"bond": "C2=O3", "length_angstrom": 1.197}
{"bond": "C2-O4", "length_angstrom": 1.374}
{"bond": "O4-C5", "length_angstrom": 1.383}
{"bond": "C5=N6", "length_angstrom": 1.256}
{"bond": "C1-H7", "length_angstrom": 1.088}
{"bond": "C1-H8", "length_angstrom": 1.088}
{"bond": "C1-H9", "length_angstrom": 1.083}
{"bond": "C5-H10", "length_angstrom": 1.081}
{"bond": "N6-H11", "length_angstrom": 1.019}

{"angle": "C1-C2-O3", "value_degrees": 126.6}
{"angle": "C1-C2-O4", "value_degrees": 109.9}
{"angle": "O3-C2-O4", "value_degrees": 123.5}
{"angle": "C2-O4-C5", "value_degrees": 117.5}
{"angle": "O4-C5-N6", "value_degrees": 122.1}